Computed geometry and vibrations (gas phase, Å, at the energy minimum)

CN(C1CCCCC1)[C@H]1CSCC[C@]1(S(C)(=O)=O)S(N)(=O)=O, C13H26N2O4S3:

Vibrational wavenumbers, cm⁻¹: 32, 47, 52, 83, 89, 102, 131, 138, 153, 163, 170, 189, 216, 234, 239, 249, 266, 276, 279, 286, 290, 296, 331, 337, 354, 361, 376, 409, 418, 433, 454, 461, 471, 494, 501, 513, 518, 544, 580, 609, 641, 688, 712, 768, 794, 799, 802, 811, 824, 857, 878, 891, 910, 918, 927, 940, 976, 982, 996, 1004, 1024, 1049, 1053, 1064, 1078, 1093, 1098, 1112, 1121, 1124, 1152, 1155, 1163, 1186, 1200, 1205, 1220, 1242, 1262, 1267, 1288, 1294, 1298, 1302, 1336, 1338, 1347, 1352, 1367, 1370, 1372, 1383, 1386, 1387, 1389, 1401, 1417, 1440, 1443, 1465, 1467, 1472, 1478, 1485, 1487, 1491, 1494, 1498, 1512, 1519, 1534, 1609, 2993, 3014, 3016, 3022, 3023, 3028, 3041, 3045, 3048, 3063, 3070, 3072, 3076, 3077, 3080, 3081, 3086, 3090, 3104, 3127, 3132, 3149, 3184, 3214, 3500, 3629
Zero-point energy: 11.066 eV
Entropy at 298.15 K (vibrations below 60 cm^-1 counted as 60): 647.4 J/(mol K)
Rotational constants (GHz): 0.335, 0.193, 0.170

48
C13H26N2O4S3
H 3.103 -3.032 -1.994
O 0.655 -0.688 2.628
H -0.987 1.583 -2.004
C 0.338 -1.307 -0.821
C -2.973 1.116 0.145
N -0.180 0.069 -0.802
H -0.049 -3.950 -0.124
H -3.662 1.784 -0.370
H 0.964 -3.773 -2.996
C -0.265 1.400 1.335
H 0.469 4.206 1.100
H 2.404 -0.777 -1.194
C -0.506 0.613 -2.113
H 1.715 4.131 2.349
S 2.425 3.016 0.402
H 0.524 -1.568 0.224
H -3.472 0.525 0.902
H 2.398 -3.108 -0.389
O -1.665 -0.823 1.751
H 1.496 -4.933 -1.791
C -0.193 -3.727 -1.185
H -0.448 0.813 4.389
N -1.176 0.440 3.798
H -0.940 -4.429 -1.558
H -1.628 -2.154 -0.767
C 1.276 2.099 -0.634
C 1.188 3.554 1.591
H 1.280 1.771 2.752
C 1.658 -1.479 -1.577
H -0.176 2.743 3.023
O -2.432 2.603 2.193
C 1.129 -3.915 -1.923
H -1.218 -0.051 -2.599
H -0.920 -2.110 -2.386
H 1.508 -1.249 -2.636
H 1.383 0.356 0.547
C 0.510 2.370 2.263
H 1.877 1.670 -1.435
H 0.566 2.796 -1.068
C -0.704 -2.296 -1.330
C 0.579 0.944 0.095
H 0.350 0.734 -2.786
H -2.425 0.480 -0.540
S -1.847 2.228 0.928
C 2.171 -2.911 -1.441
S -0.613 -0.086 2.366
O -1.518 3.258 -0.019
H -1.970 1.064 3.700

CN([C@H]1CCCC[C@H]1Cl)[C@]1([Si](C)(C)C)N[C@]1(O)[Si](C)(C)C, C15H33ClN2OSi2:

Vibrational wavenumbers, cm⁻¹: 23, 36, 53, 71, 77, 101, 122, 133, 140, 153, 159, 164, 169, 170, 181, 184, 189, 194, 201, 208, 214, 219, 227, 233, 246, 251, 257, 275, 281, 297, 319, 332, 341, 349, 354, 384, 407, 421, 458, 477, 508, 540, 571, 628, 639, 673, 680, 682, 686, 692, 697, 704, 706, 750, 764, 772, 776, 786, 818, 835, 854, 859, 862, 864, 866, 868, 874, 886, 911, 921, 928, 944, 1000, 1014, 1029, 1046, 1086, 1105, 1118, 1140, 1156, 1176, 1196, 1210, 1237, 1260, 1271, 1277, 1280, 1281, 1284, 1286, 1292, 1293, 1300, 1316, 1333, 1353, 1363, 1369, 1380, 1388, 1390, 1413, 1452, 1458, 1462, 1464, 1466, 1466, 1468, 1469, 1470, 1477, 1478, 1482, 1486, 1487, 1492, 1496, 1507, 1509, 1518, 2980, 3015, 3016, 3021, 3022, 3023, 3028, 3029, 3032, 3033, 3051, 3059, 3074, 3077, 3092, 3096, 3098, 3102, 3102, 3104, 3105, 3106, 3112, 3113, 3121, 3127, 3134, 3136, 3142, 3148, 3150, 3479, 3813
Zero-point energy: 12.653 eV
Entropy at 298.15 K (vibrations below 60 cm^-1 counted as 60): 733.7 J/(mol K)
Rotational constants (GHz): 0.282, 0.219, 0.169

54
C15H33ClN2OSi2
H -3.628 -0.194 1.068
H 1.191 1.264 2.163
H -4.255 1.238 -1.992
Si 2.182 0.529 -1.585
H 1.897 -2.232 3.558
H -4.410 1.356 0.772
H 1.894 -3.751 1.535
H -0.290 -3.912 0.270
C -3.270 0.767 -2.010
H -0.592 -1.956 3.531
C -1.137 -2.111 1.085
H 4.035 2.025 -0.990
H -1.650 3.467 0.492
C 0.985 -3.256 1.880
C -0.719 -0.802 1.772
C -3.446 0.876 0.964
C 0.358 1.366 1.474
C 1.349 -1.984 2.650
H 2.510 2.908 -0.958
C 2.587 0.676 -3.414
H 2.064 -0.078 -4.007
Cl 0.352 0.004 4.260
H -1.778 -2.654 1.786
H -1.186 -0.671 -2.102
H 3.656 0.518 -3.566
H -3.077 1.257 1.916
Si -2.324 1.287 -0.481
N -0.400 -0.677 -1.457
H -2.766 1.064 -2.928
C 0.064 -2.971 0.697
H 2.946 1.846 0.384
H 0.609 -2.451 -0.086
H 3.922 -1.141 -1.145
O -0.239 1.543 -2.488
H -3.435 -0.313 -2.035
C -2.054 3.135 -0.465
H 1.974 -1.323 2.049
C -0.643 0.351 -0.411
H -1.741 -1.899 0.205
H -3.005 3.648 -0.618
H 0.493 -3.945 2.573
H 2.382 -1.924 -1.524
C 2.985 1.961 -0.698
H -0.486 1.793 2.031
N 0.032 0.078 0.857
C 0.288 0.618 -1.552
H 0.638 2.066 0.690
H -1.368 3.438 -1.254
C 0.067 -1.264 3.008
H 2.352 1.662 -3.821
H -1.614 -0.292 2.143
H 0.212 1.400 -3.325
C 2.843 -1.099 -0.982
H 2.648 -1.241 0.079

CN(C1CCCCCC1)[C@H]1C[C@H]2C[C@H](C#N)CCCC[C@H]2C[C@@H]1F, C21H35FN2:

Vibrational wavenumbers, cm⁻¹: 25, 38, 46, 65, 78, 103, 107, 121, 142, 165, 169, 173, 196, 206, 228, 246, 258, 263, 287, 295, 310, 311, 326, 342, 361, 380, 392, 403, 417, 453, 462, 487, 498, 506, 521, 536, 553, 596, 623, 665, 674, 700, 743, 755, 794, 802, 833, 842, 851, 872, 887, 892, 898, 914, 930, 943, 958, 965, 977, 989, 1021, 1022, 1041, 1046, 1050, 1060, 1063, 1078, 1086, 1097, 1111, 1119, 1127, 1132, 1137, 1144, 1148, 1160, 1167, 1182, 1200, 1207, 1214, 1218, 1228, 1231, 1242, 1256, 1258, 1272, 1279, 1296, 1309, 1310, 1312, 1315, 1324, 1330, 1342, 1350, 1352, 1357, 1366, 1374, 1375, 1381, 1383, 1388, 1392, 1394, 1397, 1400, 1404, 1407, 1408, 1416, 1418, 1424, 1440, 1460, 1479, 1481, 1487, 1490, 1490, 1492, 1497, 1498, 1502, 1504, 1511, 1514, 1515, 1521, 1527, 2284, 2933, 2965, 3012, 3012, 3014, 3018, 3019, 3022, 3024, 3025, 3032, 3034, 3038, 3039, 3040, 3044, 3051, 3054, 3059, 3062, 3068, 3068, 3070, 3071, 3072, 3074, 3077, 3083, 3090, 3091, 3092, 3095, 3095, 3117, 3138
Zero-point energy: 14.666 eV
Entropy at 298.15 K (vibrations below 60 cm^-1 counted as 60): 656.3 J/(mol K)
Rotational constants (GHz): 0.581, 0.104, 0.098

59
C21H35FN2
H -0.135 -1.145 4.184
C -0.548 -1.916 -5.326
H -0.078 1.096 -1.901
C -0.550 2.042 5.547
C 0.289 -1.418 -0.461
H -0.410 -2.548 -6.204
H -1.592 -2.032 -5.032
N 2.829 -1.868 -4.432
H -1.413 2.471 6.060
H 2.254 1.198 2.596
H 0.909 0.538 0.154
C 0.184 -0.224 0.484
H -0.751 0.889 2.631
H 1.116 -0.060 4.773
C 0.233 0.475 2.847
H 1.983 -1.298 3.090
N 0.426 -0.622 1.873
H 1.030 2.144 1.771
C -0.692 0.216 -2.123
H -2.542 0.938 -1.242
C 1.249 1.615 2.700
C 1.266 2.624 3.851
H 1.761 3.528 3.494
H -1.849 1.318 -3.535
H -0.855 3.029 3.638
C 0.222 -1.021 -1.950
H -1.842 0.641 4.550
H -0.048 3.994 4.852
C 0.146 -0.094 4.269
H 1.696 -2.289 1.675
H 1.234 -0.750 -2.259
C 0.298 -2.513 -4.182
C -0.256 -0.474 -5.736
H 1.889 2.245 4.666
H 1.215 -1.964 -0.298
H 0.254 -3.595 -4.321
H 0.256 1.996 6.287
H 0.840 0.349 -4.097
C -0.125 0.511 -4.579
C -1.791 0.165 -1.072
H -0.525 -2.110 -0.218
H -1.276 -2.393 -2.724
C 1.727 -1.263 2.034
C -0.905 0.623 5.116
C -1.214 0.378 0.316
C -0.103 2.988 4.432
F -1.146 1.765 0.528
H -1.057 -0.156 -6.408
H 0.199 -3.130 -2.158
H 0.666 -0.451 -6.318
H -0.081 1.521 -4.986
C -1.240 0.412 -3.529
H -2.309 -0.797 -1.113
H -1.876 -0.023 1.085
C 1.715 -2.162 -4.325
H -1.927 -0.404 -3.766
H -1.102 0.033 6.014
H 2.537 -0.740 1.506
C -0.188 -2.283 -2.728

CN(C1CCCCCC1)[C@H]1C[C@H]2C[C@H](C#N)CCCC[C@@H]2C[C@H]1F, C21H35FN2:

Vibrational wavenumbers, cm⁻¹: 27, 32, 45, 51, 74, 88, 103, 116, 133, 144, 157, 180, 192, 210, 230, 242, 256, 262, 292, 298, 316, 329, 333, 338, 349, 379, 386, 425, 436, 447, 461, 494, 511, 525, 551, 555, 604, 621, 675, 697, 711, 718, 746, 771, 775, 788, 822, 834, 838, 849, 874, 875, 885, 906, 916, 953, 959, 965, 971, 976, 998, 1008, 1027, 1036, 1038, 1047, 1061, 1072, 1078, 1084, 1105, 1124, 1129, 1138, 1144, 1147, 1153, 1158, 1173, 1179, 1188, 1211, 1220, 1223, 1231, 1236, 1247, 1250, 1267, 1281, 1286, 1295, 1305, 1315, 1320, 1323, 1324, 1337, 1349, 1361, 1363, 1364, 1368, 1372, 1378, 1383, 1386, 1389, 1394, 1396, 1397, 1401, 1408, 1408, 1411, 1413, 1414, 1421, 1428, 1468, 1477, 1487, 1488, 1489, 1490, 1493, 1496, 1497, 1502, 1506, 1510, 1517, 1518, 1532, 1535, 2285, 2909, 2968, 2985, 3005, 3021, 3022, 3026, 3027, 3030, 3033, 3034, 3035, 3039, 3041, 3043, 3046, 3048, 3055, 3056, 3057, 3066, 3067, 3071, 3074, 3076, 3076, 3085, 3087, 3089, 3094, 3099, 3101, 3128, 3135, 3158
Zero-point energy: 14.682 eV
Entropy at 298.15 K (vibrations below 60 cm^-1 counted as 60): 658.6 J/(mol K)
Rotational constants (GHz): 0.465, 0.117, 0.109

59
C21H35FN2
C -3.585 1.564 2.876
H 1.399 -2.039 -1.425
H -1.303 2.320 1.192
H 5.127 -2.916 -1.671
H -0.840 -1.794 1.767
H -2.138 4.211 2.297
H -3.507 -0.238 -0.112
F -1.027 -2.265 -0.903
H -2.177 -1.162 2.706
H 3.416 -1.288 1.458
H -4.870 2.997 1.952
H 2.501 -0.063 -3.449
H -0.196 -1.456 -3.193
H -0.023 0.250 -2.790
C -1.013 -0.919 -1.299
C -2.926 1.825 -0.111
N -1.710 -0.054 0.989
H -0.715 0.980 -0.482
H -4.073 -0.441 2.243
C -2.085 2.855 0.652
H 0.821 -1.295 0.792
H 4.357 -1.800 -3.604
H 3.782 0.457 -0.975
H -1.580 3.511 -0.060
C 1.712 -0.035 -0.704
C -3.028 0.463 0.594
H -2.521 1.687 -1.114
H -3.943 2.196 -0.258
C 5.241 -0.927 0.570
H -2.526 1.462 3.126
H -2.486 -2.038 1.194
C 2.459 -1.053 -2.983
C -3.967 0.547 1.799
C 3.146 0.075 -0.182
C 3.574 -2.535 -0.251
C 0.038 -0.764 -2.382
N 6.380 -0.733 0.631
H 3.152 0.847 0.592
H 0.883 0.404 1.254
H -4.085 3.598 3.385
C 4.060 -2.688 -1.699
C -3.915 3.007 2.484
C -0.720 -0.038 -0.087
H 1.504 0.961 -1.119
H 4.086 -3.288 0.351
H 2.055 -1.725 -3.746
H -4.144 1.318 3.780
C -2.862 3.730 1.636
H -3.357 4.537 1.091
C -1.816 -1.328 1.693
C 3.800 -1.180 0.441
H 4.491 -0.676 -2.301
H -4.958 0.806 1.414
C 3.890 -1.509 -2.661
H -2.009 -0.712 -1.694
H 2.515 -2.764 -0.164
C 0.702 -0.276 0.419
H 3.572 -3.573 -2.117
C 1.443 -1.035 -1.843